**Calculated geometry and vibrations of O=C(OC/C=N/O)c1nnc(O[C@H]2CCC[C@H]3CN[C@H](O)[C@@H]3C2)o1, C14H20N4O6 (gas phase, Å, at the energy minimum)**

44
C14H20N4O6
O -1.1339 -2.1350 -4.3684
C -0.1458 -1.4502 -4.3165
O 0.8522 -1.4534 -5.1973
C 0.6704 -2.3566 -6.3080
C 0.9517 -3.7650 -5.9118
N 1.9316 -4.3472 -6.4793
O 2.0563 -5.6608 -6.0309
C 0.1069 -0.4771 -3.2337
N 1.1226 0.2933 -3.0493
N 0.8641 1.0066 -1.8784
C -0.2988 0.5872 -1.4806
O -1.0161 0.9402 -0.4483
C -0.3800 1.9050 0.4569
C -1.5553 2.6214 1.1041
C -1.2446 3.3366 2.4218
C -1.4034 2.4305 3.6427
C -0.3311 1.3640 3.7775
C -0.6123 0.3418 4.8742
N 0.2442 -0.8080 4.5318
C 0.7145 -0.6655 3.1669
O 2.0831 -0.2825 3.1581
C -0.1046 0.4684 2.5553
C 0.5695 1.1660 1.3833
O -0.8469 -0.3510 -2.2704
H -0.3482 -2.2541 -6.6771
H 1.3850 -2.0332 -7.0564
H 0.3327 -4.2677 -5.1757
H 2.8180 -5.9792 -6.5205
H 0.1941 2.5872 -0.1684
H -1.9545 3.3268 0.3753
H -2.3414 1.8842 1.2796
H -0.2413 3.7705 2.3993
H -1.9348 4.1742 2.5247
H -1.4075 3.0410 4.5488
H -2.3857 1.9499 3.5867
H 0.6266 1.8495 3.9900
H -0.3790 0.7208 5.8686
H -1.6726 0.0697 4.8553
H -0.2189 -1.6902 4.6791
H 0.6041 -1.6072 2.6231
H 2.4463 -0.6244 3.9785
H -1.0638 0.0387 2.2416
H 1.3038 1.8758 1.7658
H 1.1427 0.4591 0.7820

Frequencies (harmonic, cm-1): 13, 17, 31, 42, 50, 69, 82, 90, 107, 111, 136, 153, 178, 188, 210, 228, 266, 270, 283, 297, 317, 337, 358, 376, 387, 401, 428, 465, 487, 496, 512, 538, 564, 585, 590, 596, 652, 674, 750, 761, 792, 808, 813, 822, 834, 880, 905, 912, 922, 933, 950, 956, 983, 989, 993, 1002, 1021, 1032, 1047, 1053, 1075, 1096, 1103, 1114, 1125, 1153, 1158, 1159, 1173, 1195, 1200, 1214, 1231, 1246, 1264, 1276, 1296, 1305, 1308, 1312, 1333, 1346, 1358, 1361, 1378, 1381, 1386, 1393, 1395, 1405, 1414, 1422, 1440, 1450, 1451, 1465, 1483, 1489, 1493, 1501, 1507, 1529, 1581, 1630, 1700, 1795, 3005, 3006, 3011, 3030, 3032, 3036, 3045, 3059, 3064, 3081, 3082, 3084, 3088, 3099, 3103, 3153, 3173, 3591, 3834, 3840
Zero-point energy: 224.8 kcal/mol
Entropy at 298.15 K (vibrations below 60 cm^-1 counted as 60): 660.6 J/(mol K)
Rotational constants (GHz): 0.485, 0.082, 0.074